One bond to hydrogen stretched or pressed: computed positions (Å) and forces (kcal/mol/Å, ±0.2); atoms in the order of the SMILES, hydrogens last

molecule                             bond    relaxed length (Å)  length (Å)  force on H, away from its neighbour (kcal/mol/Å)  energy above the relaxed shape (kcal/mol)
C[Si](C)(C)[C@H]1C(=O)N[C@H]1C1CCC1  C5–H23  1.092               1.202       -60.0                                             3.6
CC(C)COC(=N)CB(O)O                   C8–H23  1.094               1.203       -59.0                                             3.6

C[Si](C)(C)[C@H]1C(=O)N[C@H]1C1CCC1

atom  x (Å)   y (Å)   z (Å)   Fx (kcal/mol/Å)  Fy (kcal/mol/Å)  Fz (kcal/mol/Å)
C1    -2.916  -1.424  1.479   -0.2             -0.1             0.6
Si2   -1.608  -0.232  0.895   0.2              -1.9             1.3
C3    -2.412  1.096   -0.142  0.1              0.4              0.2
C4    -0.718  0.523   2.354   0.6              -0.4             -0.1
C5    -0.438  -1.277  -0.161  10.7             -46.5            27.3
C6    -1.012  -1.549  -1.556  1.0              -2.0             0.4
O7    -1.990  -2.098  -1.992  -0.9             -0.1             -0.4
N8    0.029   -0.893  -2.163  -0.6             0.3              1.7
C9    0.803   -0.717  -0.926  1.3              -1.7             0.3
C10   1.290   0.686   -0.668  -1.1             0.3              0.1
C11   2.459   1.082   -1.605  -0.3             0.3              -0.4
C12   3.451   0.685   -0.489  -0.2             -0.3             0.1
C13   2.282   0.750   0.520   0.2              -0.2             0.7
H14   -2.497  -2.190  2.134   -0.1             0.6              -0.4
H15   -3.370  -1.925  0.623   -0.1             0.0              -0.1
H16   -3.703  -0.906  2.030   0.1              -0.2             -0.1
H17   -1.706  1.852   -0.487  -0.1             0.1              0.0
H18   -2.891  0.657   -1.017  -0.2             -0.2             -0.3
H19   -3.183  1.605   0.441   0.4              -0.4             -0.2
H20   -0.198  -0.238  2.940   -0.3             0.3              -0.4
H21   -1.436  1.014   3.013   -0.1             0.1              0.2
H22   0.015   1.268   2.045   -0.1             0.1              0.0
H23   -0.210  -2.303  0.422   -11.7            51.0             -29.3
H24   0.318   -0.916  -3.127  0.2              0.1              -0.8
H25   1.645   -1.415  -0.871  0.0              0.2              -0.2
H26   0.445   1.374   -0.644  0.6              -0.4             0.0
H27   2.531   0.557   -2.558  0.1              0.0              0.1
H28   2.472   2.154   -1.796  0.1              -0.2             0.1
H29   3.823   -0.330  -0.616  0.0              0.1              0.0
H30   4.296   1.346   -0.316  0.3              0.1              0.1
H31   2.240   1.712   1.028   0.0              -0.1             -0.1
H32   2.209   -0.043  1.264   0.0              0.3              -0.3

CC(C)COC(=N)CB(O)O

atom  x (Å)   y (Å)   z (Å)   Fx (kcal/mol/Å)  Fy (kcal/mol/Å)  Fz (kcal/mol/Å)
C1    -0.873  -2.003  0.980   0.4              -0.1             0.0
C2    -1.363  -0.637  1.440   -0.2             0.4              -0.4
C3    -1.626  -0.631  2.941   0.1              -0.2             0.2
C4    -0.366  0.458   1.124   0.4              -0.7             0.0
O5    -0.138  0.474   -0.294  0.1              0.0              0.7
C6    0.677   1.456   -0.752  -3.0             -0.2             -1.6
N7    1.190   2.291   0.053   0.8              0.0              -0.5
C8    0.852   1.340   -2.236  -47.5            0.9              -21.2
B9    1.532   -0.028  -2.700  -2.3             -0.1             -1.5
O10   1.355   -1.183  -2.019  0.4              0.1              -0.1
O11   2.298   -0.103  -3.824  0.3              0.7              0.1
H12   -0.784  -2.060  -0.104  -0.1             0.0              0.1
H13   -1.565  -2.784  1.293   -0.1             0.0              -0.1
H14   0.102   -2.228  1.417   -0.1             0.0              0.0
H15   -2.295  -0.402  0.917   0.2              0.0              0.1
H16   -2.383  -1.369  3.201   0.1              0.1              -0.1
H17   -1.972  0.345   3.284   0.0              -0.1             -0.1
H18   -0.716  -0.879  3.489   -0.2             0.1              0.0
H19   -0.731  1.436   1.430   -0.1             0.3              0.1
H20   0.586   0.284   1.631   -0.2             0.1              -0.1
H21   1.768   2.951   -0.455  -0.2             0.0              0.1
H22   1.400   2.209   -2.599  -1.9             0.4              -0.9
H23   -0.240  1.372   -2.739  53.6             -1.4             24.5
H24   0.786   -1.042  -1.255  -0.4             0.0              0.4
H25   2.405   0.738   -4.266  -0.1             -0.3             0.1